Computed tautomeric equilibria (gas phase, 298.15 K, from a machine-learned potential, ±3 kJ/mol)

| tautomer A | tautomer B | ΔH (A to B) (kJ/mol) | ΔG (A to B) (kJ/mol) | B at equilibrium (%) |
| --- | --- | --- | --- | --- |
| O=C(C=C(O)O)C(O)Cc1ccco1 | O=C(O)CC(O)C(=O)Cc1ccco1 | -27 | -30 | >99 |
| O=C(O)CC(O)=C(O)Cc1ccco1 | O=C(O)CC(O)C(=O)Cc1ccco1 | -32 | -32 | >99 |
| O=C(O)CC(O)C(O)=Cc1ccco1 | O=C(O)CC(O)C(=O)Cc1ccco1 | -14 | -15 | >99 |
| OC(O)=CC(O)=C(O)Cc1ccco1 | O=C(O)CC(O)C(=O)Cc1ccco1 | -121 | -121 | >99 |